Enthalpies of isomers of C5H7FO2, calculated (isolated molecules, 298.15 K, ±0.008 eV)

isomer: enthalpy above the lowest of these (eV)
CCC(=O)/C=C(/O)F: 0.589
CCC(=O)/C=C(\O)F: 0.000